Vibrations, computed (gas phase, harmonic)

Cc1cnc(C)n1C(C)C, C8H14N2:

Harmonic vibrations (cm^-1): 58, 98, 172, 182, 198, 206, 238, 249, 287, 310, 323, 399, 428, 511, 600, 651, 668, 687, 758, 836, 908, 934, 961, 988, 1006, 1032, 1062, 1067, 1123, 1167, 1180, 1199, 1255, 1300, 1364, 1365, 1405, 1407, 1418, 1426, 1445, 1452, 1489, 1492, 1497, 1498, 1502, 1507, 1517, 1522, 1559, 1617, 3036, 3039, 3044, 3051, 3085, 3095, 3101, 3123, 3126, 3127, 3131, 3144, 3157, 3245
Zero-point energy: 133.0 kcal/mol
Entropy at 298.15 K (vibrations below 60 cm^-1 counted as 60): 420.2 J/(mol K)
Rotational constants (GHz): 1.688, 1.332, 0.891

CS[C@H]1CC[C@H](C)C1, C7H14S:

Harmonic vibrations (cm^-1): 18, 86, 159, 181, 207, 240, 256, 333, 366, 425, 536, 590, 711, 750, 829, 869, 917, 928, 946, 965, 977, 984, 1009, 1041, 1101, 1128, 1143, 1178, 1226, 1265, 1273, 1296, 1316, 1326, 1341, 1357, 1358, 1396, 1416, 1476, 1489, 1491, 1495, 1503, 1506, 1509, 3017, 3026, 3028, 3037, 3040, 3043, 3053, 3091, 3092, 3102, 3105, 3108, 3124, 3144
Zero-point energy: 124.3 kcal/mol
Entropy at 298.15 K (vibrations below 60 cm^-1 counted as 60): 396.6 J/(mol K)
Rotational constants (GHz): 4.018, 0.939, 0.818

COC(=O)c1ccc2ccc(C(=O)OC)nc2c1, C13H11NO4:

Harmonic vibrations (cm^-1): 31, 43, 70, 81, 84, 144, 147, 152, 165, 168, 261, 276, 280, 286, 329, 348, 378, 412, 474, 482, 525, 534, 605, 625, 642, 650, 763, 779, 787, 801, 812, 840, 848, 884, 943, 959, 964, 997, 1006, 1007, 1018, 1118, 1143, 1157, 1168, 1185, 1186, 1214, 1224, 1226, 1270, 1289, 1335, 1364, 1372, 1420, 1457, 1474, 1481, 1493, 1496, 1497, 1507, 1508, 1551, 1605, 1644, 1668, 1771, 1778, 3066, 3067, 3147, 3150, 3182, 3183, 3184, 3186, 3216, 3227, 3227
Zero-point energy: 138.7 kcal/mol
Entropy at 298.15 K (vibrations below 60 cm^-1 counted as 60): 534.5 J/(mol K)
Rotational constants (GHz): 0.847, 0.203, 0.164

COC(=O)c1cccc(COc2ncc(C)c(Br)n2)c1, C14H13BrN2O3:

Harmonic vibrations (cm^-1): 12, 20, 27, 46, 89, 92, 109, 146, 152, 161, 166, 199, 209, 220, 258, 304, 327, 336, 355, 375, 410, 436, 460, 476, 492, 522, 566, 644, 661, 684, 698, 719, 766, 774, 802, 811, 836, 895, 908, 936, 958, 967, 1008, 1008, 1018, 1020, 1030, 1057, 1070, 1104, 1111, 1140, 1183, 1186, 1221, 1228, 1238, 1272, 1300, 1325, 1336, 1345, 1354, 1374, 1409, 1426, 1466, 1476, 1481, 1488, 1496, 1500, 1508, 1509, 1526, 1580, 1635, 1641, 1657, 1778, 3045, 3065, 3082, 3114, 3131, 3140, 3147, 3164, 3178, 3179, 3199, 3214, 3215
Zero-point energy: 157.8 kcal/mol
Entropy at 298.15 K (vibrations below 60 cm^-1 counted as 60): 587.4 J/(mol K)
Rotational constants (GHz): 0.338, 0.220, 0.150

O=[N+]([O-])c1ccc(CC=S)cc1, C8H7NO2S:

Harmonic vibrations (cm^-1): 19, 36, 54, 87, 193, 207, 296, 333, 374, 410, 417, 512, 529, 634, 640, 704, 762, 771, 831, 852, 864, 873, 932, 984, 998, 1008, 1036, 1119, 1134, 1156, 1180, 1198, 1224, 1294, 1333, 1346, 1387, 1396, 1448, 1479, 1534, 1588, 1649, 1657, 3045, 3090, 3119, 3188, 3189, 3236, 3237
Zero-point energy: 86.6 kcal/mol
Entropy at 298.15 K (vibrations below 60 cm^-1 counted as 60): 436.6 J/(mol K)
Rotational constants (GHz): 2.485, 0.335, 0.309

O=C(N[C@H]1N[C@H]2[C@H]3CNCC[C@H]3C[C@@H]2O1)c1ccccc1, C16H21N3O2:

Harmonic vibrations (cm^-1): 26, 29, 35, 54, 80, 110, 150, 159, 178, 200, 216, 266, 306, 326, 370, 396, 410, 414, 422, 444, 488, 499, 512, 554, 572, 595, 625, 653, 698, 702, 708, 719, 724, 759, 764, 813, 825, 861, 867, 890, 899, 926, 938, 949, 955, 979, 996, 1002, 1012, 1013, 1018, 1044, 1051, 1063, 1064, 1086, 1101, 1112, 1146, 1151, 1167, 1176, 1184, 1191, 1197, 1204, 1214, 1239, 1243, 1269, 1280, 1290, 1303, 1311, 1321, 1327, 1332, 1341, 1348, 1353, 1374, 1385, 1395, 1399, 1419, 1427, 1436, 1481, 1488, 1496, 1506, 1513, 1523, 1526, 1535, 1566, 1630, 1652, 1733, 2973, 3005, 3005, 3029, 3034, 3050, 3060, 3064, 3065, 3079, 3079, 3087, 3112, 3179, 3188, 3198, 3208, 3214, 3494, 3565, 3653
Zero-point energy: 227.4 kcal/mol
Entropy at 298.15 K (vibrations below 60 cm^-1 counted as 60): 558.6 J/(mol K)
Rotational constants (GHz): 0.756, 0.144, 0.134